Calculated positions (bohr) and forces (hartree/bohr, ±0.00018), distorted molecules. Atoms in the order of the SMILES, hydrogens last

O[C@H](CC1CC1)[C@@H](O)C(F)(F)F

Energy above the relaxed shape: 0.1488 hartree

{"atoms": ["O", "C", "C", "C", "C", "C", "C", "O", "C", "F", "F", "F", "H", "H", "H", "H", "H", "H", "H", "H", "H", "H", "H"],
 "positions": [[1.723, -1.606, -2.758], [0.26, -1.89, -0.468], [-0.92, 0.613, 0.179], [-2.271, 1.636, -1.75], [-1.02, 3.603, -3.562], [-3.088, 4.571, -1.728], [2.281, -2.998, 1.515], [4.391, -1.259, 2.032], [1.219, -3.476, 4.24], [0.596, -1.119, 5.486], [2.903, -4.423, 5.707], [-0.909, -4.943, 4.014], [0.898, -0.499, -3.53], [-1.057, -3.551, -0.526], [-2.222, 0.351, 2.166], [0.649, 2.036, 0.748], [-4.043, 0.472, -2.383], [0.731, 3.924, -3.449], [-1.671, 3.317, -5.672], [-2.173, 5.655, -0.254], [-4.776, 4.996, -2.469], [3.113, -5.003, 1.045], [4.5, -0.743, -0.06]],
 "forces": [[0.0846, -0.1367, 0.1117], [0.0385, -0.0489, 0.0239], [0.0418, -0.0175, 0.1516], [-0.1057, 0.0716, -0.0929], [-0.1907, -0.0587, -0.0587], [0.1127, -0.0541, 0.0153], [0.015, -0.0007, 0.0402], [-0.0264, 0.0005, -0.1205], [-0.0312, 0.0607, -0.0255], [-0.0022, -0.0493, -0.0286], [0.0081, -0.0259, 0.0122], [0.0237, 0.0157, 0.0178], [-0.0931, 0.1353, -0.1062], [0.0006, 0.0212, -0.0122], [0.0362, 0.005, -0.0547], [-0.0205, -0.0266, -0.0035], [0.0408, 0.0209, 0.0004], [0.1346, 0.0305, 0.0206], [0.014, 0.0105, 0.0442], [-0.0136, 0.0022, 0.004], [-0.0572, 0.0175, -0.0214], [-0.0202, 0.0381, -0.0055], [0.0102, -0.0113, 0.0878]]}

C#C[C@H](C=C)N/C=C/B(O)O

Energy above the relaxed shape: 0.1029 hartree

{"atoms": ["C", "C", "C", "C", "C", "N", "C", "C", "B", "O", "O", "H", "H", "H", "H", "H", "H", "H", "H", "H", "H"],
 "positions": [[-0.687, 4.798, 2.391], [-1.315, 2.912, 0.809], [-2.089, 1.058, -0.74], [-4.764, 1.125, -1.6], [-6.481, 2.715, -0.823], [-1.557, -1.552, 0.19], [0.825, -2.322, 0.481], [3.06, -1.309, -0.299], [5.513, -2.821, 0.293], [7.832, -1.743, -0.545], [5.447, -4.88, 1.439], [-0.196, 5.915, 3.587], [-1.012, 1.163, -2.596], [-5.41, -0.295, -3.027], [-5.988, 4.109, 0.522], [-8.595, 2.745, -1.635], [-2.874, -2.151, 1.5], [0.827, -4.129, 1.53], [3.028, 0.498, -1.366], [7.583, -0.115, -1.23], [7.198, -5.773, 1.615]],
 "forces": [[-0.1031, -0.2684, -0.2515], [0.0715, 0.2075, 0.1781], [-0.007, -0.0887, -0.0874], [-0.0171, -0.031, -0.0266], [-0.0689, 0.0158, -0.0158], [-0.0472, 0.0293, 0.0017], [0.0336, -0.0255, 0.0167], [-0.0169, 0.0005, -0.0021], [0.0154, 0.1309, -0.0747], [-0.0115, -0.028, 0.0167], [0.0584, -0.1381, 0.0633], [0.0577, 0.1312, 0.1372], [-0.0045, -0.0001, 0.0186], [0.0175, 0.0099, 0.0138], [-0.0004, 0.0146, 0.0124], [0.055, -0.0032, 0.0208], [0.0162, 0.0045, -0.0135], [0.008, 0.01, -0.0063], [0.0027, -0.0131, 0.0099], [-0.0027, 0.0105, -0.0057], [-0.0567, 0.0314, -0.0053]]}